Reaction enthalpies from bond strengths (calculated, isolated molecules, 298.15 K, bond dissociation enthalpies in kJ/mol, ±2 kJ/mol):

C=COC[Si](C)(C)C + Br -> C[Si](C)(C)CBr + C=CO; broken C-O in C=COC[Si](C)(C)C 251.8, Br-H in Br 364.7; formed C-Br in C[Si](C)(C)CBr 289.9, O-H in C=CO 357.9; ΔH 616.5 - 647.8 = -31.3 kJ/mol

C=COCc1ccc(C#N)cc1 + S -> N#Cc1ccc(S)cc1 + C=COC; broken C-C in C=COCc1ccc(C#N)cc1 422.6, S-H in S 380.5; formed C-S in N#Cc1ccc(S)cc1 368.7, C-H in C=COC 412.0; ΔH 803.1 - 780.7 = 22.4 kJ/mol

C=COCc1ccc(C(F)(F)F)cc1 + CCl -> C + C=COCc1ccc(C(F)(F)F)c(Cl)c1; broken H-C in C=COCc1ccc(C(F)(F)F)cc1 477.2, C-Cl in CCl 349.7; formed H-C in C 438.0, C-Cl in C=COCc1ccc(C(F)(F)F)c(Cl)c1 397.6; ΔH 826.9 - 835.6 = -8.7 kJ/mol

C=COCc1ccccc1 + C -> C=COCc1ccc(C)cc1 + [H][H]; broken C-H in C=COCc1ccccc1 472.1, C-H in C 438.0; formed C-C in C=COCc1ccc(C)cc1 432.5, H-H in [H][H] 435.4; ΔH 910.1 - 867.9 = 42.2 kJ/mol

CC#CC=COCc1ccccc1 + O -> CC#CO + C=COCc1ccccc1; broken C-C in CC#CC=COCc1ccccc1 581.0, O-H in O 496.4; formed C-O in CC#CO 504.0, C-H in C=COCc1ccccc1 471.9; ΔH 1077.4 - 975.9 = 101.5 kJ/mol